Calculated enthalpies of isomers (isolated molecules, 298.15 K, ±0.01 eV):

C3H6BrNO2:

| isomer | enthalpy above the lowest of these (eV) |
| --- | --- |
| OC/C(CBr)=N\O | 2.260 |
| O=CN(CO)CBr | 0.518 |
| NCC(=O)OCBr | 0.478 |
| NC[C@@H](Br)C(=O)O | 0.000 |

C10H16O2:

| isomer | enthalpy above the lowest of these (eV) |
| --- | --- |
| C=C[C@@H](CO)C[C@H](C=C)[C@@H]1CO1 | 0.067 |
| C=C[C@@H](CO)C[C@H](C=C)[C@H]1CO1 | 0.005 |
| C=C[C@@H](CO)C[C@@H](C=C)[C@H]1CO1 | 0.000 |
| C=C[C@@H](CO)C[C@@H](C=C)[C@@H]1CO1 | 0.000 |

C4H7NO2:

| isomer | enthalpy above the lowest of these (eV) |
| --- | --- |
| C/[N+]([O-])=C\[C@@H]1CO1 | 0.182 |
| C/[N+]([O-])=C/[C@@H]1CO1 | 0.000 |